Calculated enthalpies of homolysis (isolated molecules, 298.15 K, ±0.02 eV)

**O=S(=O)(O)OCC1CO1**

| bond | radicals formed | enthalpy of homolysis (eV) |
| --- | --- | --- |
| O-H | [O]S(=O)(=O)OCC1CO1 + [H] (hydrogen atom) | 4.923 |
| C-H | O=S(=O)(O)OCC1[CH]O1 + [H] (hydrogen atom) | 4.621 |
| C-H | O=S(=O)(O)OC[C]1CO1 + [H] (hydrogen atom) | 4.529 |
| C-C | [CH2]OS(=O)(=O)O + [CH]1CO1 | 4.383 |
| C-H | O=S(=O)(O)O[CH]C1CO1 + [H] (hydrogen atom) | 4.254 |
| O-S | O=[S](=O)OCC1CO1 + [OH] (hydroxyl radical) | 4.205 |
| C-O | [O]S(=O)(=O)O + [CH2]C1CO1 | 3.942 |
| O-S | O=[S](=O)O + [O]CC1CO1 | 3.849 |

**O=S(=O)(O)OCCCl**

| bond | radicals formed | enthalpy of homolysis (eV) |
| --- | --- | --- |
| O-H | [O]S(=O)(=O)OCCCl + [H] (hydrogen atom) | 4.759 |
| C-H | O=S(=O)(O)O[CH]CCl + [H] (hydrogen atom) | 4.253 |
| C-H | O=S(=O)(O)OC[CH]Cl + [H] (hydrogen atom) | 4.231 |
| O-S | O=[S](=O)OCCCl + [OH] (hydroxyl radical) | 4.032 |
| C-C | [CH2]OS(=O)(=O)O + [CH2]Cl | 3.879 |
| C-O | [O]S(=O)(=O)O + [CH2]CCl | 3.845 |
| C-Cl | [CH2]COS(=O)(=O)O + [Cl] (chlorine atom) | 3.644 |
| O-S | O=[S](=O)O + [O]CCCl | 3.634 |

**O=S(=O)(O)OCCO**

| bond | radicals formed | enthalpy of homolysis (eV) |
| --- | --- | --- |
| O-H | [O]S(=O)(=O)OCCO + [H] (hydrogen atom) | 4.890 |
| O-H | [O]CCOS(=O)(=O)O + [H] (hydrogen atom) | 4.722 |
| C-H | O=S(=O)(O)O[CH]CO + [H] (hydrogen atom) | 4.385 |
| C-O | [CH2]COS(=O)(=O)O + [OH] (hydroxyl radical) | 4.303 |
| C-H | O=S(=O)(O)OC[CH]O + [H] (hydrogen atom) | 4.236 |
| O-S | O=[S](=O)OCCO + [OH] (hydroxyl radical) | 4.190 |
| C-O | [O]S(=O)(=O)O + [CH2]CO | 4.121 |
| C-C | [CH2]OS(=O)(=O)O + [CH2]O | 4.045 |
| O-S | O=[S](=O)O + [O]CCO | 3.823 |

**O=S(=O)(O)OCO**

| bond | radicals formed | enthalpy of homolysis (eV) |
| --- | --- | --- |
| O-H | [O]S(=O)(=O)OCO + [H] (hydrogen atom) | 4.784 |
| O-H | [O]COS(=O)(=O)O + [H] (hydrogen atom) | 4.632 |
| C-O | [CH2]OS(=O)(=O)O + [OH] (hydroxyl radical) | 4.450 |
| C-H | O=S(=O)(O)O[CH]O + [H] (hydrogen atom) | 4.290 |
| C-O | [O]S(=O)(=O)O + [CH2]O | 4.061 |
| O-S | O=[S](=O)OCO + [OH] (hydroxyl radical) | 4.048 |
| O-S | O=[S](=O)O + [O]CO | 3.613 |

**C#CCOS(=O)(=O)OC**

| bond | radicals formed | enthalpy of homolysis (eV) |
| --- | --- | --- |
| C-H | [C]#CCOS(=O)(=O)OC + [H] (hydrogen atom) | 5.818 |
| C-C | [C]#C + [CH2]OS(=O)(=O)OC | 5.300 |
| C-H | C#CCOS(=O)(=O)O[CH2] + [H] (hydrogen atom) | 4.408 |
| C-H | C#C[CH]OS(=O)(=O)OC + [H] (hydrogen atom) | 3.852 |
| C-O | C#CCOS([O])(=O)=O + [CH3] (methyl radical) | 3.829 |
| O-S | C#CCO[S](=O)=O + C[O] (methoxy radical) | 3.660 |
| O-S | C#CC[O] + CO[S](=O)=O | 3.644 |
| C-O | C#C[CH2] + COS([O])(=O)=O | 3.201 |

**COS(=O)(=O)OC (dimethyl sulfate)**

| bond | radicals formed | enthalpy of homolysis (eV) |
| --- | --- | --- |
| C-H | [CH2]OS(=O)(=O)OC + [H] (hydrogen atom) | 4.390 |
| C-O | [CH3] (methyl radical) + COS([O])(=O)=O | 3.796 |
| O-S | C[O] (methoxy radical) + CO[S](=O)=O | 3.682 |

**COS(=O)(=O)OCBr**

| bond | radicals formed | enthalpy of homolysis (eV) |
| --- | --- | --- |
| C-H | [CH2]OS(=O)(=O)OCBr + [H] (hydrogen atom) | 4.439 |
| C-H | COS(=O)(=O)O[CH]Br + [H] (hydrogen atom) | 4.331 |
| C-O | [CH3] (methyl radical) + [O]S(=O)(=O)OCBr | 3.913 |
| C-O | COS([O])(=O)=O + [CH2]Br | 3.717 |
| O-S | C[O] (methoxy radical) + O=[S](=O)OCBr | 3.680 |
| O-S | CO[S](=O)=O + [O]CBr | 3.480 |
| C-Br | [CH2]OS(=O)(=O)OC + [Br] (bromine atom) | 2.992 |

**COS(=O)(=O)OCC#N**

| bond | radicals formed | enthalpy of homolysis (eV) |
| --- | --- | --- |
| C-C | [CH2]OS(=O)(=O)OC + [C]#N | 4.996 |
| C-H | [CH2]OS(=O)(=O)OCC#N + [H] (hydrogen atom) | 4.444 |
| C-H | COS(=O)(=O)O[CH]C#N + [H] (hydrogen atom) | 4.037 |
| C-O | [CH3] (methyl radical) + N#CCOS([O])(=O)=O | 3.930 |
| O-S | C[O] (methoxy radical) + N#CCO[S](=O)=O | 3.747 |
| O-S | CO[S](=O)=O + N#CC[O] | 3.645 |
| C-O | COS([O])(=O)=O + [CH2]C#N | 3.276 |